# Computed electron affinities of radicals (gas phase, 298.15 K, from a machine-learned potential, ±0.016 eV)

{"radical": "C#CC[O]", "anion": "C#CC[O-]", "electron_affinity_ev": 2.120}
{"radical": "[C]#CCOC", "anion": "[C-]#CCOC", "electron_affinity_ev": 3.122}
{"radical": "[C]#CF", "anion": "[C-]#CF", "electron_affinity_ev": 3.183}
{"radical": "[C]#CCO", "anion": "[C-]#CCO", "electron_affinity_ev": 3.235}
{"radical": "[C]#CCCl", "anion": "[C-]#CCCl", "electron_affinity_ev": 3.385}